# Calculated deprotonation enthalpies of CSc1cccc(C(=O)NCCN)c1 (gas phase, 298.15 K, machine-learned potential, ±0.03 eV)

ion formed: atom; deprotonation enthalpy (eV)
- CSc1cccc(C(=O)[N-]CCN)c1: N; 15.125